Computed bond strengths (isolated molecules, 298.15 K, some bonds left out, machine-learned potential, ±2 kJ/mol):

**COCC(=O)C=C(O)S(C)(=O)=O**

| bond | radicals formed | bond dissociation enthalpy (kJ/mol) |
| --- | --- | --- |
| C-O | methyl radical ([CH3]) + CS(=O)(=O)C(O)=CC(=O)C[O] | 354.7 |
| C-O | methoxy radical (C[O]) + [CH2]C(=O)C=C(O)S(C)(=O)=O | 324.2 |
| C-C | [CH2]OC + CS(=O)(=O)C(O)=C[C]=O | 354.6 |
| C-C | COC[C]=O + [CH]=C(O)S(C)(=O)=O | 434.6 |
| C-O | COCC(=O)C=[C]S(C)(=O)=O + hydroxyl radical ([OH]) | 500.7 |
| C-S | COCC(=O)C=C(O)[S](=O)=O + methyl radical ([CH3]) | 305.8 |
| C-H | [CH2]OCC(=O)C=C(O)S(C)(=O)=O + hydrogen atom ([H]) | 407.2 |
| C-H | CO[CH]C(=O)C=C(O)S(C)(=O)=O + hydrogen atom ([H]) | 345.1 |
| C-H | COCC(=O)[C]=C(O)S(C)(=O)=O + hydrogen atom ([H]) | 489.1 |
| O-H | COCC(=O)C=C([O])S(C)(=O)=O + hydrogen atom ([H]) | 399.3 |
| C-H | [CH2]S(=O)(=O)C(O)=CC(=O)COC + hydrogen atom ([H]) | 438.5 |

**COC(=O)c1cccc(-c2ccccc2)c1**

| bond | radicals formed | bond dissociation enthalpy (kJ/mol) |
| --- | --- | --- |
| C-O | methyl radical ([CH3]) + [O]C(=O)c1cccc(-c2ccccc2)c1 | 366.1 |
| C-O | methoxy radical (C[O]) + O=[C]c1cccc(-c2ccccc2)c1 | 420.9 |
| C-C | CO[C]=O + [c]1cccc(-c2ccccc2)c1 | 450.9 |
| C-C | COC(=O)c1c[c]ccc1 + phenyl radical ([c]1ccccc1) | 494.7 |
| C-H | [CH2]OC(=O)c1cccc(-c2ccccc2)c1 + hydrogen atom ([H]) | 414.8 |
| C-H | COC(=O)c1[c]ccc(-c2ccccc2)c1 + hydrogen atom ([H]) | 477.1 |
| C-H | COC(=O)c1c[c]cc(-c2ccccc2)c1 + hydrogen atom ([H]) | 472.3 |
| C-H | COC(=O)c1cc[c]c(-c2ccccc2)c1 + hydrogen atom ([H]) | 471.2 |
| C-H | COC(=O)c1cccc(-c2[c]cccc2)c1 + hydrogen atom ([H]) | 470.3 |
| C-H | COC(=O)c1cccc(-c2c[c]ccc2)c1 + hydrogen atom ([H]) | 471.4 |
| C-H | COC(=O)c1cccc(-c2cc[c]cc2)c1 + hydrogen atom ([H]) | 472.8 |
| C-H | COC(=O)c1[c]c(-c2ccccc2)ccc1 + hydrogen atom ([H]) | 474.9 |

**Fc1ccc(F)[nH]1**

| bond | radicals formed | bond dissociation enthalpy (kJ/mol) |
| --- | --- | --- |
| C-F | fluorine atom ([F]) + Fc1cc[c][nH]1 | 537.3 |
| C-H | Fc1[c]cc(F)[nH]1 + hydrogen atom ([H]) | 508.0 |
| N-H | FC1=CC=C(F)[N]1 + hydrogen atom ([H]) | 323.2 |

**CSc1cccnc1C**

| bond | radicals formed | bond dissociation enthalpy (kJ/mol) |
| --- | --- | --- |
| C-S | methyl radical ([CH3]) + Cc1ncccc1[S] | 277.6 |
| C-S | C[S] + Cc1[c]cccn1 | 355.9 |
| C-C | CSc1[c]nccc1 + methyl radical ([CH3]) | 409.4 |
| C-H | [CH2]Sc1cccnc1C + hydrogen atom ([H]) | 393.7 |
| C-H | CSc1[c]ccnc1C + hydrogen atom ([H]) | 471.1 |
| C-H | CSc1c[c]cnc1C + hydrogen atom ([H]) | 473.4 |
| C-H | CSc1cc[c]nc1C + hydrogen atom ([H]) | 448.6 |
| C-H | [CH2]c1ncccc1SC + hydrogen atom ([H]) | 378.5 |

**CN(C)C1CC(=O)N(C(=O)O)C1**

| bond | radicals formed | bond dissociation enthalpy (kJ/mol) |
| --- | --- | --- |
| C-N | methyl radical ([CH3]) + C[N]C1CC(=O)N(C(=O)O)C1 | 333.1 |
| C-N | C[N]C + O=C(O)N1C[CH]CC1=O | 328.7 |
| C-N | CN(C)C1C[N]C(=O)C1 + O=[C]O | 447.8 |
| C-O | CN(C)C1CC(=O)N([C]=O)C1 + hydroxyl radical ([OH]) | 476.7 |
| C-H | [CH2]N(C)C1CC(=O)N(C(=O)O)C1 + hydrogen atom ([H]) | 390.7 |
| C-H | CN(C)[C]1CC(=O)N(C(=O)O)C1 + hydrogen atom ([H]) | 379.9 |
| C-H | CN(C)C1[CH]C(=O)N(C(=O)O)C1 + hydrogen atom ([H]) | 402.4 |
| O-H | CN(C)C1CC(=O)N(C([O])=O)C1 + hydrogen atom ([H]) | 482.3 |
| C-H | CN(C)C1[CH]N(C(=O)O)C(=O)C1 + hydrogen atom ([H]) | 402.6 |

**C=CCC(F)OC(C)=O**

| bond | radicals formed | bond dissociation enthalpy (kJ/mol) |
| --- | --- | --- |
| C-C | vinyl radical ([CH]=C) + [CH2]C(F)OC(C)=O | 429.7 |
| C-C | allyl radical ([CH2]C=C) + CC(=O)O[CH]F | 337.3 |
| C-F | C=CC[CH]OC(C)=O + fluorine atom ([F]) | 491.7 |
| C-O | C=CC[CH]F + CC([O])=O | 397.8 |
| C-O | C=CCC([O])F + acetyl radical (C[C]=O) | 400.5 |
| C-C | C=CCC(F)O[C]=O + methyl radical ([CH3]) | 399.3 |
| C-H | [CH]=CCC(F)OC(C)=O + hydrogen atom ([H]) | 468.2 |
| C-H | C=[C]CC(F)OC(C)=O + hydrogen atom ([H]) | 454.7 |
| C-H | C=C[CH]C(F)OC(C)=O + hydrogen atom ([H]) | 369.8 |
| C-H | C=CC[C](F)OC(C)=O + hydrogen atom ([H]) | 426.3 |
| C-H | [CH2]C(=O)OC(F)CC=C + hydrogen atom ([H]) | 412.4 |